Electron affinities of radicals, computed (gas phase, 298.15 K, machine-learned potential, ±2 kJ/mol)

radical	anion	electron affinity (kJ/mol)
[CH2]C(=O)Nc1cccc(C(=O)OCN)c1	[CH2-]C(=O)Nc1cccc(C(=O)OCN)c1	203.4
CCCS(=O)(=O)N[CH]S(C)(=O)=O	CCCS(=O)(=O)N[CH-]S(C)(=O)=O	237.7
CC[CH]S(=O)(=O)NCS(C)(=O)=O	CC[CH-]S(=O)(=O)NCS(C)(=O)=O	240.8
[CH2]S(=O)(=O)CNS(=O)(=O)CCC	[CH2-]S(=O)(=O)CNS(=O)(=O)CCC	278.0
CC(=O)[N]c1cccc(C(=O)OCN)c1	CC(=O)[N-]c1cccc(C(=O)OCN)c1	280.0
C#CC[N]C(=O)C(N)Br	C#CC[N-]C(=O)C(N)Br	332.6
[C]#CCNC(=O)C(N)Br	[C-]#CCNC(=O)C(N)Br	338.3
CCCS(=O)(=O)[N]CS(C)(=O)=O	CCCS(=O)(=O)[N-]CS(C)(=O)=O	361.9
O=C(O)[CH]C(=O)Br	O=C(O)[CH-]C(=O)Br	376.5
[O]C(=O)CC(=O)Br	O=C([O-])CC(=O)Br	405.7
O=CC1=N[N]C([N+](=O)[O-])=C1	O=Cc1cc([N+](=O)[O-])[n-]n1	453.7